Calculated electron affinities of radicals (isolated molecules, 298.15 K, ±0.02 eV):

radical	anion	electron affinity (eV)
N=C([CH]C(N)=O)c1ccc(N)cc1	N=C([CH-]C(N)=O)c1ccc(N)cc1	2.259
[NH]C(=O)CC(=N)c1ccc(N)cc1	N=C(CC([NH-])=O)c1ccc(N)cc1	3.193
[NH]c1ccc(C(=N)CC(N)=O)cc1	N=C(CC(N)=O)c1ccc([NH-])cc1	2.430
N=C([CH]C=O)C(F)F	N=C([CH-]C=O)C(F)F	2.936
N=C(CCC[O])C(F)(F)F	N=C(CCC[O-])C(F)(F)F	2.692
[NH]CCC(=N)C1CO1	N=C(CC[NH-])C1CO1	1.186
[NH]CCC(=N)c1ccc(N)cc1	N=C(CC[NH-])c1ccc(N)cc1	1.231
[NH]c1ccc(C(=N)CCN)cc1	N=C(CCN)c1ccc([NH-])cc1	2.127
N=C(CC[O])C1CO1	N=C(CC[O-])C1CO1	2.391
N=C(CCl)C([O])=O	N=C(CCl)C(=O)[O-]	4.200